# Bonds broken and formed (calculated, isolated molecules, 298.15 K, bond dissociation enthalpies in kJ/mol, machine-learned potential, ±3 kJ/mol)

COC(=O)c1cccnc1C(=O)O + CCl (chloromethane) -> C (methane) + O=C(OCCl)c1cccnc1C(=O)O
Broken: H-C in COC(=O)c1cccnc1C(=O)O 419.7, C-Cl in CCl (chloromethane) 349.7
Formed: H-C in C (methane) 438.0, C-Cl in O=C(OCCl)c1cccnc1C(=O)O 341.1
ΔH = 769.4 - 779.1 = -9.7 kJ/mol

COC(=O)c1cccnc1C(C)(C)C + N (ammonia) -> CC(C)(C)N + COC(=O)c1cccnc1 (3-methoxycarbonylpyridine)
Broken: C-C in COC(=O)c1cccnc1C(C)(C)C 375.1, N-H in N (ammonia) 448.6
Formed: C-N in CC(C)(C)N 359.0, C-H in COC(=O)c1cccnc1 (3-methoxycarbonylpyridine) 452.5
ΔH = 823.7 - 811.5 = 12.2 kJ/mol